Bond strengths (computed, isolated molecules, 298.15 K, some bonds left out, ±2 kJ/mol)

C=C(C)BCCC#N:

| bond | radicals formed | bond dissociation enthalpy (kJ/mol) |
| --- | --- | --- |
| C-C | [CH2]CBC(=C)C + [C]#N | 505 |
| C-B | C=[C]C + [BH]CCC#N | 474 |
| C-H | [CH]=C(C)BCCC#N + [H] | 458 |
| B-H | C=C(C)[B]CCC#N + [H] | 438 |
| C-B | [BH]C(=C)C + [CH2]CC#N | 436 |
| C-H | C=C(C)B[CH]CC#N + [H] | 384 |
| C-H | C=C(C)BC[CH]C#N + [H] | 379 |
| C-H | [CH2]C(=C)BCCC#N + [H] | 374 |
| C-C | C=[C]BCCC#N + [CH3] | 366 |
| C-C | [CH2]BC(=C)C + [CH2]C#N | 314 |

CN(C)C(CO)C(=O)NCC=O:

| bond | radicals formed | bond dissociation enthalpy (kJ/mol) |
| --- | --- | --- |
| N-H | CN(C)C(CO)C(=O)[N]CC=O + [H] | 479 |
| O-H | CN(C)C(C[O])C(=O)NCC=O + [H] | 448 |
| C-N | CN(C)C([C]=O)CO + [NH]CC=O | 417 |
| C-O | [CH2]C(C(=O)NCC=O)N(C)C + [OH] | 406 |
| C-H | CN(C)C([CH]O)C(=O)NCC=O + [H] | 404 |
| C-H | [CH2]N(C)C(CO)C(=O)NCC=O + [H] | 397 |
| C-N | CN(C)C(CO)C([NH])=O + [CH2]C=O | 394 |
| C-H | CN(C)C(CO)C(=O)NC[C]=O + [H] | 381 |
| C-H | CN(C)[C](CO)C(=O)NCC=O + [H] | 375 |
| C-H | CN(C)C(CO)C(=O)N[CH]C=O + [H] | 346 |
| C-C | CN(C)[CH]CO + O=[C]NCC=O | 346 |
| C-C | [CH2]NC(=O)C(CO)N(C)C + [CH]=O | 332 |
| C-N | [CH3] + C[N]C(CO)C(=O)NCC=O | 328 |
| C-C | CN(C)[CH]C(=O)NCC=O + [CH2]O | 324 |
| C-N | C[N]C + O=CCNC(=O)[CH]CO | 319 |

CS(=O)(=O)C1CCC(CN)CC1:

| bond | radicals formed | bond dissociation enthalpy (kJ/mol) |
| --- | --- | --- |
| C-H | [CH2]S(=O)(=O)C1CCC(CN)CC1 + [H] | 436 |
| C-H | CS(=O)(=O)C1[CH]CC(CN)CC1 + [H] | 419 |
| C-H | CS(=O)(=O)C1C[CH]C(CN)CC1 + [H] | 417 |
| N-H | CS(=O)(=O)C1CCC(C[NH])CC1 + [H] | 416 |
| C-H | CS(=O)(=O)C1CC[C](CN)CC1 + [H] | 409 |
| C-H | CS(=O)(=O)[C]1CCC(CN)CC1 + [H] | 408 |
| C-H | CS(=O)(=O)C1CCC([CH]N)CC1 + [H] | 387 |
| C-N | [CH2]C1CCC(S(C)(=O)=O)CC1 + [NH2] | 359 |
| C-C | CS(=O)(=O)C1CC[CH]CC1 + [CH2]N | 343 |
| C-S | C[S](=O)=O + NCC1CC[CH]CC1 | 304 |
| C-S | [CH3] + NCC1CCC([S](=O)=O)CC1 | 297 |

COC1C(=O)NC1c1ccc(C#N)cc1:

| bond | radicals formed | bond dissociation enthalpy (kJ/mol) |
| --- | --- | --- |
| C-C | COC1C(=O)NC1c1cc[c]cc1 + [C]#N | 559 |
| C-H | COC1C(=O)NC1c1c[c]c(C#N)cc1 + [H] | 479 |
| C-H | COC1C(=O)NC1c1[c]cc(C#N)cc1 + [H] | 477 |
| C-C | COC1[CH]NC1=O + N#Cc1cc[c]cc1 | 434 |
| C-H | [CH2]OC1C(=O)NC1c1ccc(C#N)cc1 + [H] | 412 |
| C-H | CO[C]1C(=O)NC1c1ccc(C#N)cc1 + [H] | 381 |
| C-O | C[O] + N#Cc1ccc(C2[CH]C(=O)N2)cc1 | 360 |
| C-H | COC1[C](c2ccc(C#N)cc2)NC1=O + [H] | 354 |
| C-O | [CH3] + N#Cc1ccc(C2NC(=O)C2[O])cc1 | 334 |

CSC=C[N+](=O)[O-]:

| bond | radicals formed | bond dissociation enthalpy (kJ/mol) |
| --- | --- | --- |
| C-H | CSC=[C][N+](=O)[O-] + [H] | 489 |
| C-H | CS[C]=C[N+](=O)[O-] + [H] | 442 |
| C-H | [CH2]SC=C[N+](=O)[O-] + [H] | 398 |
| C-S | C[S] + [CH]=C[N+](=O)[O-] | 373 |
| C-N | [CH]=CSC + O=[N+][O-] | 306 |
| C-S | [CH3] + O=[N+]([O-])C=C[S] | 294 |

C=CC1CCN(C=O)CC1:

| bond | radicals formed | bond dissociation enthalpy (kJ/mol) |
| --- | --- | --- |
| C-H | [CH]=CC1CCN(C=O)CC1 + [H] | 465 |
| C-H | C=[C]C1CCN(C=O)CC1 + [H] | 453 |
| C-H | C=CC1[CH]CN(C=O)CC1 + [H] | 422 |
| C-C | [CH]=C + O=CN1CC[CH]CC1 | 418 |
| C-N | C=CC1CC[N]CC1 + [CH]=O | 398 |
| C-H | C=CC1CCN([C]=O)CC1 + [H] | 394 |
| C-H | C=CC1C[CH]N(C=O)CC1 + [H] | 392 |
| C-H | C=C[C]1CCN(C=O)CC1 + [H] | 352 |